# Proton affinities of C=Cc1cc(CC)n[nH]1 (computed, gas phase, 298.15 K, from a machine-learned potential, ±2 kJ/mol)

ion formed: atom | proton affinity (kJ/mol)
C=Cc1cc(CC)[nH+][nH]1: N | 933